## Bonds broken and formed (calculated, gas phase, 298.15 K, bond dissociation enthalpies in kJ/mol, ±2 kJ/mol)

CC(=O)c1cnsn1 + ammonia (N) → methylamine (CN) + O=Cc1cnsn1; broken C-C in CC(=O)c1cnsn1 373, N-H in ammonia (N) 449; formed C-N in methylamine (CN) 352, C-H in O=Cc1cnsn1 389; ΔH 822 - 741 = 81 kJ/mol

CC(=O)c1csnn1 + hydrogen bromide (Br) → bromomethane (CBr) + O=Cc1csnn1; broken C-C in CC(=O)c1csnn1 372, Br-H in hydrogen bromide (Br) 365; formed C-Br in bromomethane (CBr) 294, C-H in O=Cc1csnn1 388; ΔH 737 - 682 = 55 kJ/mol